Computed bond strengths (isolated molecules, 298.15 K, ±0.4 kcal/mol):

CS(=O)(=O)NCCN:

bond,radicals formed,bond dissociation enthalpy (kcal/mol)
C-S,[CH3] (methyl radical) + NCCN[S](=O)=O,74.0
N-S,C[S](=O)=O + [NH]CCN,75.9
C-C,[CH2]NS(C)(=O)=O + [CH2]N,80.1
C-N,[CH2]CNS(C)(=O)=O + [NH2] (amino radical),88.5
C-N,CS([NH])(=O)=O + [CH2]CN,90.7
C-H,CS(=O)(=O)NC[CH]N + [H] (hydrogen atom),93.7
C-H,CS(=O)(=O)N[CH]CN + [H] (hydrogen atom),94.0
N-H,CS(=O)(=O)NCC[NH] + [H] (hydrogen atom),100.0
N-H,CS(=O)(=O)[N]CCN + [H] (hydrogen atom),101.1
C-H,[CH2]S(=O)(=O)NCCN + [H] (hydrogen atom),103.8

CS(=O)(=O)NCCO:

bond,radicals formed,bond dissociation enthalpy (kcal/mol)
C-S,[CH3] (methyl radical) + O=[S](=O)NCCO,74.6
N-S,C[S](=O)=O + [NH]CCO,74.8
C-C,[CH2]NS(C)(=O)=O + [CH2]O,83.8
C-N,CS([NH])(=O)=O + [CH2]CO,90.1
C-H,CS(=O)(=O)NC[CH]O + [H] (hydrogen atom),93.9
C-H,CS(=O)(=O)N[CH]CO + [H] (hydrogen atom),95.1
C-O,[CH2]CNS(C)(=O)=O + [OH] (hydroxyl radical),96.5
N-H,CS(=O)(=O)[N]CCO + [H] (hydrogen atom),99.8
C-H,[CH2]S(=O)(=O)NCCO + [H] (hydrogen atom),104.2
O-H,CS(=O)(=O)NCC[O] + [H] (hydrogen atom),105.8

CS(=O)(=O)NCN:

bond,radicals formed,bond dissociation enthalpy (kcal/mol)
C-S,[CH3] (methyl radical) + NCN[S](=O)=O,74.9
N-S,C[S](=O)=O + [NH]CN,75.8
C-N,CS([NH])(=O)=O + [CH2]N,85.3
C-N,[CH2]NS(C)(=O)=O + [NH2] (amino radical),85.4
C-H,CS(=O)(=O)N[CH]N + [H] (hydrogen atom),94.3
N-H,CS(=O)(=O)[N]CN + [H] (hydrogen atom),101.5
N-H,CS(=O)(=O)NC[NH] + [H] (hydrogen atom),102.6
C-H,[CH2]S(=O)(=O)NCN + [H] (hydrogen atom),105.7

CS(=O)(=O)NCS:

bond,radicals formed,bond dissociation enthalpy (kcal/mol)
C-S,[CH2]NS(C)(=O)=O + [SH] (sulfanyl radical),70.5
N-S,C[S](=O)=O + [NH]CS,74.4
C-S,[CH3] (methyl radical) + O=[S](=O)NCS,76.1
C-N,CS([NH])(=O)=O + [CH2]S,82.3
S-H,CS(=O)(=O)NC[S] + [H] (hydrogen atom),88.7
C-H,CS(=O)(=O)N[CH]S + [H] (hydrogen atom),93.2
N-H,CS(=O)(=O)[N]CS + [H] (hydrogen atom),100.1
C-H,[CH2]S(=O)(=O)NCS + [H] (hydrogen atom),104.1